# Bond dissociation enthalpies of O=C1CC(=O)N(B(O)O)C(=O)N1, computed (isolated molecules, 298.15 K, from a machine-learned potential, ±0.5 kcal/mol)

bond,radicals formed,bond dissociation enthalpy (kcal/mol)
B-N,O=C1CC(=O)NC(=O)[N]1 + O[B]O,141.2
B-O,O=C1CC(=O)N([B]O)C(=O)N1 + [OH] (hydroxyl radical),152.6
C-H,O=C1[CH]C(=O)N(B(O)O)C(=O)N1 + [H] (hydrogen atom),91.5
O-H,[O]B(O)N1C(=O)CC(=O)NC1=O + [H] (hydrogen atom),119.6
N-H,O=C1CC(=O)N(B(O)O)C(=O)[N]1 + [H] (hydrogen atom),120.3